# Bond dissociation enthalpies of CC1(c2ccc(N)cc2)OCCO1 (calculated, isolated molecules, 298.15 K, from a machine-learned potential, ±0.6 kcal/mol)

| bond | radicals formed | bond dissociation enthalpy (kcal/mol) |
| --- | --- | --- |
| C-C | [CH3] + Nc1ccc([C]2OCCO2)cc1 | 79.2 |
| N-H | CC1(c2ccc([NH])cc2)OCCO1 + [H] | 90.7 |
| C-H | CC1(c2ccc(N)cc2)O[CH]CO1 + [H] | 95.2 |
| C-C | C[C]1OCCO1 + Nc1cc[c]cc1 | 100.0 |
| C-N | CC1(c2cc[c]cc2)OCCO1 + [NH2] | 104.3 |
| C-H | [CH2]C1(c2ccc(N)cc2)OCCO1 + [H] | 104.5 |
| C-H | CC1(c2c[c]c(N)cc2)OCCO1 + [H] | 113.1 |
| C-H | CC1(c2[c]cc(N)cc2)OCCO1 + [H] | 113.2 |